Conformers of O=[N+]([O-])[C@H]1CSc2cc(O[C@@H]3C[C@H](Cl)CN3)ccc21 (computed, gas phase, atoms numbered as in the SMILES, hydrogens last, ±0.4 kJ/mol):

conformer: shape | energy above the lowest (kJ/mol)
1: O1-N2-C4-C5 -10°; C8-C9-O10-C11 4°; C9-O10-C11-C12 -174° | 0.00
2: O1-N2-C4-C5 -11°; C8-C9-O10-C11 6°; C9-O10-C11-C12 -79° | 1.04
3: O1-N2-C4-C5 -26°; C8-C9-O10-C11 1°; C9-O10-C11-C12 -171° | 3.14
4: O1-N2-C4-C5 156°; C8-C9-O10-C11 0°; C9-O10-C11-C12 -75° | 3.90
5: O1-N2-C4-C5 156°; C8-C9-O10-C11 -177°; C9-O10-C11-C12 -77° | 4.10